Proton affinities of O=C(Oc1cnc2[nH]cnc2c1)c1ncns1, calculated (gas phase, 298.15 K, from a machine-learned potential, ±3 kJ/mol)

| ion formed | atom | proton affinity (kJ/mol) |
| --- | --- | --- |
| O=C(Oc1cnc2[nH]c[nH+]c2c1)c1ncns1 | N | 923.5 |
| O=C(Oc1c[nH+]c2[nH]cnc2c1)c1ncns1 | N | 898.6 |
| O=C(Oc1cnc2[nH]cnc2c1)c1[nH+]cns1 | N | 868.7 |
| O=C(Oc1cnc2[nH]cnc2c1)c1nc[nH+]s1 | N | 837.3 |
| [OH+]=C(Oc1cnc2[nH]cnc2c1)c1ncns1 | O | 822.3 |
| O=C([OH+]c1cnc2[nH]cnc2c1)c1ncns1 | O | 754.7 |